## Acidities, computed (gas phase, 298.15 K, machine-learned potential, ±0.02 eV)

### Nc1c(S)c[nH]c1O

| ion formed | atom | deprotonation enthalpy (eV) |
| --- | --- | --- |
| Nc1c(S)c[nH]c1[O-] | O | 14.950 |
| Nc1c([S-])c[nH]c1O | S | 14.963 |
| Nc1c(S)c[n-]c1O | N | 15.082 |
| [NH-]c1c(S)c[nH]c1O | N | 16.181 |

### Nc1c[nH]nc1F

| ion formed | atom | deprotonation enthalpy (eV) |
| --- | --- | --- |
| Nc1c[n-]nc1F | N | 15.138 |
| [NH-]c1c[nH]nc1F | N | 16.049 |